# Isomers of C11H13NO3 (calculated, isolated molecules, 298.15 K, machine-learned potential, ±3 kJ/mol)

| isomer | relative enthalpy (kJ/mol) |
| --- | --- |
| CC(=O)C[C@@H](Nc1ccccc1)C(=O)O | 0.0 |
| CC(=O)COC(=O)NCc1ccccc1 | 7.9 |
| CC(=O)Oc1cccc(C(=O)CCN)c1 | 33.9 |
| COC(=O)c1cccc(NCC(C)=O)c1 | 34.0 |
| CC(=O)CC(=O)NCOc1ccccc1 | 39.5 |